**Conformers, calculated (isolated molecules, atoms numbered as in the SMILES, hydrogens last, ±0.4 kJ/mol)**

**CS(=O)(=O)C/C(O)=C\Br**

| conformer | shape | ΔE (kJ/mol) |
| --- | --- | --- |
| 1 | C1-S2-C5-C6 -66°; S2-C5-C6-O7 -66°; C5-C6-O7-H15 35°; hydrogen bond O7-H···O3 1.94 Å | 0.00 |
| 2 | C1-S2-C5-C6 170°; S2-C5-C6-O7 -65°; C5-C6-O7-H15 36°; hydrogen bond O7-H···O4 1.94 Å | 12.03 |
| 3 | C1-S2-C5-C6 -72°; S2-C5-C6-O7 79°; C5-C6-O7-H15 -178° | 18.81 |
| 4 | C1-S2-C5-C6 69°; S2-C5-C6-O7 82°; C5-C6-O7-H15 -175° | 18.97 |

**CS(=O)(=O)C/C(O)=C/C1CCC1**

| conformer | shape | ΔE (kJ/mol) |
| --- | --- | --- |
| 1 | C1-S2-C5-C6 61°; S2-C5-C6-O7 60°; C5-C6-O7-H18 -26°; C6-C8-C9-C10 128°; hydrogen bond O7-H···O4 1.93 Å | 0.00 |
| 2 | C1-S2-C5-C6 64°; S2-C5-C6-O7 61°; C5-C6-O7-H18 -28°; C6-C8-C9-C10 123°; hydrogen bond O7-H···O4 1.93 Å | 0.02 |
| 3 | C1-S2-C5-C6 -62°; S2-C5-C6-O7 -61°; C5-C6-O7-H18 28°; C6-C8-C9-C10 135°; hydrogen bond O7-H···O4 1.93 Å | 5.40 |
| 4 | C1-S2-C5-C6 -61°; S2-C5-C6-O7 -59°; C5-C6-O7-H18 25°; C6-C8-C9-C10 53°; hydrogen bond O7-H···O3 1.91 Å | 5.49 |
| 5 | C1-S2-C5-C6 -170°; S2-C5-C6-O7 66°; C5-C6-O7-H18 -35°; C6-C8-C9-C10 126°; hydrogen bond O7-H···O4 1.96 Å | 10.37 |

**CS(=O)(=O)C/C(O)=C\C1CCC1**

| conformer | shape | ΔE (kJ/mol) |
| --- | --- | --- |
| 1 | C1-S2-C5-C6 -64°; S2-C5-C6-O7 -66°; C5-C6-O7-H18 34°; C6-C8-C9-C10 -126°; hydrogen bond O7-H···O3 1.97 Å | 0.00 |
| 2 | C1-S2-C5-C6 62°; S2-C5-C6-O7 65°; C5-C6-O7-H18 -32°; C6-C8-C9-C10 -133°; hydrogen bond O7-H···O4 1.96 Å | 0.02 |
| 3 | C1-S2-C5-C6 57°; S2-C5-C6-O7 -93°; C5-C6-O7-H18 -180°; C6-C8-C9-C10 -120° | 5.98 |
| 4 | C1-S2-C5-C6 169°; S2-C5-C6-O7 -73°; C5-C6-O7-H18 43°; C6-C8-C9-C10 -117°; hydrogen bond O7-H···O4 2.02 Å | 9.92 |
| 5 | C1-S2-C5-C6 -59°; S2-C5-C6-O7 -59°; C5-C6-O7-H18 25°; C6-C8-C9-C10 -56°; hydrogen bond O7-H···O4 1.92 Å | 13.30 |

**CS(=O)(=O)C/C(O)=C\OC(F)(F)F**

| conformer | shape | ΔE (kJ/mol) |
| --- | --- | --- |
| 1 | C1-S2-C5-C6 -66°; S2-C5-C6-O7 -61°; C5-C6-O7-H19 33°; C6-C8-O9-C10 -125°; C8-O9-C10-F11 -56°; hydrogen bond O7-H···O4 1.91 Å | 0.00 |
| 2 | C1-S2-C5-C6 66°; S2-C5-C6-O7 65°; C5-C6-O7-H19 -35°; C6-C8-O9-C10 -126°; C8-O9-C10-F11 -177°; hydrogen bond O7-H···O4 1.94 Å | 2.24 |
| 3 | C1-S2-C5-C6 169°; S2-C5-C6-O7 -67°; C5-C6-O7-H19 40°; C6-C8-O9-C10 -175°; C8-O9-C10-F11 -61°; hydrogen bond O7-H···O3 1.97 Å | 13.96 |
| 4 | C1-S2-C5-C6 -72°; S2-C5-C6-O7 75°; C5-C6-O7-H19 -178°; C6-C8-O9-C10 134°; C8-O9-C10-F11 59° | 22.51 |
| 5 | C1-S2-C5-C6 -71°; S2-C5-C6-O7 79°; C5-C6-O7-H19 -178°; C6-C8-O9-C10 138°; C8-O9-C10-F11 180° | 22.56 |

**CS(=O)(=O)C/C(O)=C\S**

| conformer | shape | ΔE (kJ/mol) |
| --- | --- | --- |
| 1 | C1-S2-C5-C6 -65°; S2-C5-C6-O7 -65°; C5-C6-O7-H15 31°; C6-C8-S9-H17 119°; hydrogen bond O7-H···O4 1.95 Å | 0.00 |
| 2 | C1-S2-C5-C6 -64°; S2-C5-C6-O7 -61°; C5-C6-O7-H15 28°; C6-C8-S9-H17 -124°; hydrogen bond O7-H···O3 1.92 Å | 0.75 |
| 3 | C1-S2-C5-C6 172°; S2-C5-C6-O7 -67°; C5-C6-O7-H15 34°; C6-C8-S9-H17 125°; hydrogen bond O7-H···O3 1.97 Å | 10.47 |
| 4 | C1-S2-C5-C6 172°; S2-C5-C6-O7 -77°; C5-C6-O7-H15 42°; C6-C8-S9-H17 -65°; hydrogen bond O7-H···O3 2.10 Å | 10.86 |

**CS(=O)(=O)C/C(O)=C/[SiH3]**

| conformer | shape | ΔE (kJ/mol) |
| --- | --- | --- |
| 1 | C1-S2-C5-C6 -60°; S2-C5-C6-O7 -56°; C5-C6-O7-H15 21°; hydrogen bond O7-H···O3 1.90 Å | 0.00 |
| 2 | C1-S2-C5-C6 171°; S2-C5-C6-O7 -61°; C5-C6-O7-H15 29°; hydrogen bond O7-H···O3 1.93 Å | 10.70 |
| 3 | C1-S2-C5-C6 62°; S2-C5-C6-O7 -84°; C5-C6-O7-H15 -180° | 10.93 |
| 4 | C1-S2-C5-C6 69°; S2-C5-C6-O7 86°; C5-C6-O7-H15 -176° | 16.78 |
| 5 | C1-S2-C5-C6 170°; S2-C5-C6-O7 -102°; C5-C6-O7-H15 174° | 19.36 |